# Computed isomers (isolated molecules, 298.15 K)

## C9H11F3N4O2S2 (±0.3 kcal/mol)

isomer: ΔH relative to the lowest isomer listed (kcal/mol)
- O=S(=O)(Nc1nc[nH]n1)[C@@H]1C[C@@H](/C=C/C(F)(F)F)CS1: 0.0
- O=S(=O)(Nc1nc[nH]n1)[C@@H]1C[C@H](/C=C/C(F)(F)F)CS1: 1.0
- O=S(=O)(Nc1nc[nH]n1)[C@@H]1C[C@@H](/C=C\C(F)(F)F)CS1: 2.2
- O=S(=O)(Nc1nc[nH]n1)[C@@H]1C[C@H](/C=C\C(F)(F)F)CS1: 2.5

## C6H10O (±0.3 kcal/mol)

- C=C/C=C/CCO: 0.0
- C=CC/C=C/CO: 5.6
- C=CO[C@@H](C)C=C: 7.9
- CC/C=C/[C@@H]1CO1: 14.2

## C15H12N2O (±0.8 kcal/mol)

- Cc1ccc2nc3ccccc3c(C(N)=O)c2c1: 0.0
- O=C(Nc1cc[nH]c1)c1cccc2ccccc12: 13.1
- Oc1cccc(Cc2cccc3nccnc23)c1: 21.8
- O=C(Cc1ccc[nH]1)c1ccc2cccnc2c1: 22.8
- O[C@@H](c1cccnc1)c1cncc2ccccc12: 27.3
- c1ccc(COc2ccc3cncnc3c2)cc1: 28.8

## C9H15NO2 (±0.2 kcal/mol)

- NC(=O)[C@@H]1CCC[C@H](C2CC2)O1: 0.0
- NC(=O)[C@@H]1CCC[C@@H](C2CC2)O1: 1.6

## C8H7FO2S (±0.5 kcal/mol)

- O=C(F)CCC(=O)c1cccs1: 0.0
- O=C1OC[C@@H](F)[C@@H]1c1cccs1: 9.9
- O=C(/C=C(\O)F)Cc1cccs1: 12.2
- O=C(CF)CC(=O)c1cccs1: 19.4
- O=C(CF)C(=O)Cc1cccs1: 28.0

## C17H22 (±0.3 kcal/mol)

- C=C[C@@H](Cc1ccccc1)C[C@H](C=C)C1CC1: 0.0
- C=C[C@@H](Cc1ccccc1)C[C@@H](C=C)C1CC1: 0.2